Enthalpies of isomers (calculated, isolated molecules, 298.15 K)

**C12H20O2 (±1 kJ/mol)**

isomer: relative enthalpy (kJ/mol)
- CC(C)(C)[C@@H]1C=CCC[C@H]1CC(=O)O: 0
- CC(C)(C)[C@@H]1C=CCC[C@@H]1CC(=O)O: 9

**C15H26FNO4S (±1.3 kJ/mol)**

- CS(=O)(=O)[C@@]1(COC2CCCC2)CCN[C@@H]2CCO[C@@]2(F)C1: 0
- CS(=O)(=O)[C@@]1(COC2CCCC2)CCN[C@H]2CCO[C@@]2(F)C1: 5
- CS(=O)(=O)[C@@]1(COC2CCCC2)CCN[C@@H]2CCO[C@]2(F)C1: 10
- CS(=O)(=O)[C@@]1(COC2CCCC2)CCN[C@H]2CCO[C@]2(F)C1: 13

**C4H5F3O2S (±0.8 kJ/mol)**

- O[C@@H](/C=C/S)OC(F)(F)F: 0
- O[C@@H](/C=C\S)OC(F)(F)F: 2

**C8H16NO2P (±2 kJ/mol)**

- CC(=O)N[C@@H]1COC[C@H]1P(C)C: 0
- CN(C)[C@@H]1C(=O)OC[C@H]1P(C)C: 40
- C=C[C@@H](CN)OC(=O)CP(C)C: 43
- CP(C)[C@@H](NC1CCC1)C(=O)O: 48
- CO/C(CP(C)C)=N/CC(C)=O: 64
- CN(C)CC(=O)C(=O)CP(C)C: 89

**C6H11NO4S (±2 kJ/mol)**

- CC(=O)NCC(=O)CS(C)(=O)=O: 0
- CN(CS(C)(=O)=O)C(=O)CC=O: 61
- CN(CC=O)C(=O)CS(C)(=O)=O: 63
- CS(=O)(=O)CC(=O)C(=O)CCN: 87

**C5H9NO3 (±1.7 kJ/mol)**

- CC(=O)N(C)CC(=O)O: 0
- NCCC(=O)CC(=O)O: 33
- COC(=O)CC(=O)CN: 79
- COCC(=O)CC(N)=O: 87
- CN(CO)C(=O)CC=O: 99
- CN(CC=O)C(=O)CO: 108
- CO/C=N/C(=O)COC: 184
- CCCC(=O)C[N+](=O)[O-]: 339